Enthalpies of isomers, computed (isolated molecules, 298.15 K)

C16H15N3O4S (±0.04 eV):

isomer	ΔH relative to the lowest isomer listed (eV)
O=C(Nc1ccc2oc(O[C@H]3CCOCN3)nc2c1)c1ccsc1	0.000
COc1cc2c(S(N)(=O)=O)c(Nc3cccnc3)ccc2cc1O	0.169
O=S(=O)(Nc1cccnc1)c1ccccc1[C@H](CO)c1ncco1	0.626
NS(=O)(=O)c1ccnc2cccc(C(=O)CNCc3ccco3)c12	0.943
COC(=O)C[C@H](Oc1nccnn1)[C@@H](O)c1scc2ccccc12	1.099
O=C(Oc1cnncc1/N=C/[C@H]1C[C@H](O)SCO1)c1ccccc1	1.657

C14H14FN5O3S (±0.04 eV):

isomer	ΔH relative to the lowest isomer listed (eV)
NC[C@H](O)c1nc(S)c(CC/C=C(\F)c2cnc3ocnc3n2)o1	0.000
CCc1nncc(C(=O)Nc2c(OCSC)oc(F)c2C#N)c1N	0.781

C10H8O2S2 (±0.03 eV):

isomer	ΔH relative to the lowest isomer listed (eV)
O=C(O)Cc1ccc(-c2cccs2)s1	0.000
CC(=O)Oc1scc2ccc(S)cc12	0.512
CC(=O)Oc1ccc(-c2cccs2)s1	0.572
O=S(=O)(c1ccccc1)c1cccs1	1.048

C3H6N2O2 (±0.007 eV):

isomer	ΔH relative to the lowest isomer listed (eV)
C/C(=N\O)C(N)=O	0.000
C/C(=N/O)C(N)=O	0.165

C8H12N2O2 (±0.01 eV):

isomer	ΔH relative to the lowest isomer listed (eV)
CO/C(CCC#N)=N/CC(C)=O	0.000
CO/C(CCC#N)=N\CC(C)=O	0.088

C12H12FNO3 (±0.012 eV):

isomer	ΔH relative to the lowest isomer listed (eV)
CC(=O)C/C=N\OC(=O)Cc1ccc(F)cc1	0.000
CC(=O)C/C=N/OC(=O)Cc1ccc(F)cc1	0.042

C7H11BrO2S (±0.009 eV):

isomer	ΔH relative to the lowest isomer listed (eV)
COC(=O)[C@H]1CCCS[C@H]1Br	0.000
COC(=O)[C@H]1CCCS[C@@H]1Br	0.018

C10H21NSSi (±0.02 eV):

isomer	ΔH relative to the lowest isomer listed (eV)
C[Si](C)(C)[C@H]1CCS[C@H]2NCC[C@@H]12	0.000
CSC[Si](C)(C)[C@]12CCN[C@H]1CC2	0.956
C=C[C@H](S/C=C/[Si](C)(C)C)N(C)C	1.578